Conformers (calculated, gas phase, atoms numbered as in the SMILES, hydrogens last, ±0.1 kcal/mol):

CC(=O)NCC(=O)Nc1cccc(N(C)C)c1

conformer: shape, relative energy (kcal/mol)
- 1: C1-C2-N4-C5 -178°; C2-N4-C5-C6 -84°; N4-C5-C6-O7 -113°; C5-C6-N8-C9 -174°; C6-N8-C9-C10 173°; hydrogen bond N8-H···O3 1.97 Å, 0.00
- 2: C1-C2-N4-C5 -179°; C2-N4-C5-C6 -83°; N4-C5-C6-O7 -111°; C5-C6-N8-C9 -176°; C6-N8-C9-C10 176°; hydrogen bond N8-H···O3 1.98 Å, 0.02
- 3: C1-C2-N4-C5 -179°; C2-N4-C5-C6 -83°; N4-C5-C6-O7 -112°; C5-C6-N8-C9 -175°; C6-N8-C9-C10 -5°; hydrogen bond N8-H···O3 1.97 Å, 0.64
- 4: C1-C2-N4-C5 180°; C2-N4-C5-C6 -177°; N4-C5-C6-O7 -2°; C5-C6-N8-C9 -180°; C6-N8-C9-C10 177°, 1.74
- 5: C1-C2-N4-C5 -178°; C2-N4-C5-C6 176°; N4-C5-C6-O7 -1°; C5-C6-N8-C9 179°; C6-N8-C9-C10 -1°, 2.60

O=C1OC[C@H](S)[C@@H]1c1ccccc1

- 1: C4-C5-S6-H17 -67°; C5-C7-C8-C9 94°, 0.00
- 2: C4-C5-S6-H17 -166°; C5-C7-C8-C9 -98°, 0.76
- 3: C4-C5-S6-H17 81°; C5-C7-C8-C9 -85°, 1.17
- 4: C4-C5-S6-H17 -54°; C5-C7-C8-C9 -96°, 1.78
- 5: C4-C5-S6-H17 152°; C5-C7-C8-C9 95°, 2.29

CC(=O)C/C=C(/O)CC(N)=O

- 1: C1-C2-C4-C5 81°; C2-C4-C5-C6 77°; C5-C6-O7-H18 159°; C5-C6-C8-C9 -122°; C6-C8-C9-N10 115°; hydrogen bond O7-H···O11 1.95 Å; hydrogen bond N10-H···O3 2.12 Å, 0.00
- 2: C1-C2-C4-C5 -72°; C2-C4-C5-C6 -71°; C5-C6-O7-H18 158°; C5-C6-C8-C9 -133°; C6-C8-C9-N10 136°; hydrogen bond O7-H···O11 1.82 Å, 3.49

CC(=O)C/C=C(\O)CC(N)=O

- 1: C1-C2-C4-C5 -98°; C2-C4-C5-C6 -67°; C5-C6-O7-H18 21°; C5-C6-C8-C9 -108°; C6-C8-C9-N10 -50°; hydrogen bond O7-H···O3 1.81 Å, 0.00
- 2: C1-C2-C4-C5 100°; C2-C4-C5-C6 67°; C5-C6-O7-H18 -21°; C5-C6-C8-C9 -108°; C6-C8-C9-N10 -43°; hydrogen bond O7-H···O3 1.80 Å, 0.41
- 3: C1-C2-C4-C5 81°; C2-C4-C5-C6 -100°; C5-C6-O7-H18 -157°; C5-C6-C8-C9 130°; C6-C8-C9-N10 -134°; hydrogen bond O7-H···O11 1.83 Å, 1.31

CC[C@](C)(N)O

- 1: C1-C2-C3-C4 179°; C2-C3-N5-H15 -68°; C2-C3-O6-H17 -176°, 0.00
- 2: C1-C2-C3-C4 58°; C2-C3-N5-H15 -65°; C2-C3-O6-H17 -178°, 0.07
- 3: C1-C2-C3-C4 60°; C2-C3-N5-H15 -175°; C2-C3-O6-H17 52°, 0.08
- 4: C1-C2-C3-C4 -175°; C2-C3-N5-H15 67°; C2-C3-O6-H17 -75°, 3.70
- 5: C1-C2-C3-C4 67°; C2-C3-N5-H15 77°; C2-C3-O6-H17 -65°, 3.95

Sc1ccc(-c2ccco2)cc1

- 1: H13-S1-C2-C3 180°; C4-C5-C6-C7 -2°, 0.00
- 2: H13-S1-C2-C3 -178°; C4-C5-C6-C7 -177°, 0.04